Calculated conformers of O=C(C[C@@H]1CO1)[C@@H](O)S (gas phase, atoms numbered as in the SMILES, hydrogens last, ±0.4 kJ/mol)

{"conformer": "1", "shape": "O1-C2-C3-C4 93°; C2-C3-C4-C5 144°; O1-C2-C7-O8 -18°; C2-C7-O8-H16 20°; C2-C7-S9-H17 -55°; hydrogen bond O8-H···O1 2.06 Å", "relative_energy_kj_per_mol": 0.00}
{"conformer": "2", "shape": "O1-C2-C3-C4 -44°; C2-C3-C4-C5 -97°; O1-C2-C7-O8 -19°; C2-C7-O8-H16 19°; C2-C7-S9-H17 -56°; hydrogen bond O8-H···O1 2.04 Å", "relative_energy_kj_per_mol": 1.76}
{"conformer": "3", "shape": "O1-C2-C3-C4 -62°; C2-C3-C4-C5 38°; O1-C2-C7-O8 -9°; C2-C7-O8-H16 16°; C2-C7-S9-H17 -36°; hydrogen bond O8-H···O1 2.01 Å", "relative_energy_kj_per_mol": 2.44}
{"conformer": "4", "shape": "O1-C2-C3-C4 97°; C2-C3-C4-C5 142°; O1-C2-C7-O8 -15°; C2-C7-O8-H16 24°; C2-C7-S9-H17 165°; hydrogen bond O8-H···O1 2.08 Å", "relative_energy_kj_per_mol": 5.19}